## Reaction enthalpies from bond strengths (computed, gas phase, 298.15 K, bond dissociation enthalpies in kJ/mol, from a machine-learned potential, ±2 kJ/mol)

CCC1CC(=O)OC1=O + F -> O=C1CC(F)C(=O)O1 + CC
Broken: C-C in CCC1CC(=O)OC1=O 350.5, F-H in F 570.3
Formed: C-F in O=C1CC(F)C(=O)O1 422.3, C-H in CC 422.8
ΔH = 920.8 - 845.1 = 75.7 kJ/mol

COC1CC(=O)OC1=O + CCl -> C + COC1(Cl)CC(=O)OC1=O
Broken: H-C in COC1CC(=O)OC1=O 351.7, C-Cl in CCl 349.7
Formed: H-C in C 438.0, C-Cl in COC1(Cl)CC(=O)OC1=O 287.2
ΔH = 701.4 - 725.2 = -23.8 kJ/mol